## Calculated isomers of C10H19NO4S (isolated molecules, 298.15 K, machine-learned potential, ±1.1 kJ/mol)

isomer,relative enthalpy (kJ/mol)
C[C@H]1OC[C@H]2[C@@H]1CC[C@H](NO)[C@H]2S(C)(=O)=O,0
C[C@H]1OC[C@H]2[C@H]1CC[C@@H](NO)[C@@H]2S(C)(=O)=O,4
C[C@H]1OC[C@H]2[C@@H]1CC[C@H](NO)[C@@H]2S(C)(=O)=O,7
C[C@H]1OC[C@H]2[C@H]1CC[C@H](NO)[C@H]2S(C)(=O)=O,23